# Conformers of CS(=O)(=O)c1c(N)cccc1C/C=C/C(N)=O (calculated, gas phase, atoms numbered as in the SMILES, hydrogens last, machine-learned potential, ±0.1 kcal/mol)

{"conformer": "1", "shape": "C1-S2-C5-C6 -78°; C5-C6-N7-H21 -32°; C10-C11-C12-C13 100°; C11-C12-C13-C14 127°; C13-C14-C15-N16 -176°; hydrogen bond N7-H···O3 1.91 Å", "energy_above_the_lowest_kcal_per_mol": 0.00}
{"conformer": "2", "shape": "C1-S2-C5-C6 72°; C5-C6-N7-H21 33°; C10-C11-C12-C13 -105°; C11-C12-C13-C14 19°; C13-C14-C15-N16 20°; hydrogen bond N7-H···O4 1.96 Å", "energy_above_the_lowest_kcal_per_mol": 1.05}
{"conformer": "3", "shape": "C1-S2-C5-C6 79°; C5-C6-N7-H21 31°; C10-C11-C12-C13 -111°; C11-C12-C13-C14 72°; C13-C14-C15-N16 -169°; hydrogen bond N7-H···O3 1.91 Å", "energy_above_the_lowest_kcal_per_mol": 1.32}
{"conformer": "4", "shape": "C1-S2-C5-C6 69°; C5-C6-N7-H21 167°; C10-C11-C12-C13 89°; C11-C12-C13-C14 116°; C13-C14-C15-N16 175°; hydrogen bond N7-H···O3 1.97 Å", "energy_above_the_lowest_kcal_per_mol": 1.41}
{"conformer": "5", "shape": "C1-S2-C5-C6 -73°; C5-C6-N7-H21 -168°; C10-C11-C12-C13 -96°; C11-C12-C13-C14 111°; C13-C14-C15-N16 12°; hydrogen bond N7-H···O3 1.95 Å", "energy_above_the_lowest_kcal_per_mol": 1.99}